## Geometry and vibrations (calculated, isolated molecules, Å, at the energy minimum)

### O/N=C\c1ccc(NCc2ccncn2)cc1, C12H12N4O

29
C12H12N4O
H -3.0761 -0.6495 3.1793
H -0.9152 -0.3695 2.5950
C 3.0290 -2.2745 -1.1068
C -2.5033 0.1152 1.2388
H 2.4635 1.9509 -1.7491
H 2.7094 -3.2598 -1.4204
H 0.2806 1.7718 -2.1763
C -0.1252 0.3595 0.7560
O -5.3385 0.1174 1.0485
H 1.2445 -1.2424 -1.7619
C -1.7595 0.9577 -0.9046
H -6.2753 0.0212 1.2314
N -4.7672 -0.3321 2.2476
C 4.6008 -0.9739 -0.1486
H 0.8968 0.2507 1.0889
C 1.9463 1.3482 -1.0029
H 2.0223 1.8886 -0.0543
N 3.9061 0.1552 -0.2741
H -1.9959 1.3268 -1.8949
C 2.7080 0.0526 -0.8572
H -3.8050 0.7065 -0.3732
N 0.5800 1.1734 -1.4283
N 4.2306 -2.1953 -0.5312
C -3.4857 -0.2962 2.2397
H 5.5724 -0.8895 0.3195
C -1.1598 0.0054 1.6093
C -0.4155 0.8441 -0.5225
C 2.2167 -1.1674 -1.2997
C -2.7847 0.6051 -0.0481

Harmonic vibrations (cm^-1): 22, 28, 44, 65, 108, 147, 175, 217, 246, 290, 321, 337, 372, 396, 418, 430, 451, 491, 504, 546, 588, 635, 649, 690, 705, 739, 757, 808, 826, 835, 839, 854, 864, 917, 940, 964, 984, 986, 1008, 1016, 1025, 1032, 1091, 1123, 1151, 1186, 1204, 1208, 1228, 1269, 1272, 1301, 1314, 1337, 1358, 1364, 1390, 1399, 1420, 1446, 1478, 1505, 1518, 1560, 1606, 1621, 1631, 1661, 1693, 3020, 3095, 3160, 3169, 3175, 3180, 3191, 3204, 3222, 3263, 3641, 3843
Zero-point energy: 144.0 kcal/mol
Entropy at 298.15 K (vibrations below 60 cm^-1 counted as 60): 505.2 J/(mol K)
Rotational constants (GHz): 1.262, 0.194, 0.183

### O/N=C\c1ccc(Oc2ccc3c(c2NO)CCCC3)cc1, C17H18N2O3

40
C17H18N2O3
C -1.7981 0.1902 -1.3353
C 3.6930 -4.0218 -2.2287
H 1.0753 -0.4061 -0.7865
H -1.5977 4.0295 3.4581
H 0.5137 -0.0086 3.4144
C 0.1794 -3.6705 -1.0412
C -1.2011 2.1711 2.4530
O -1.1425 -1.8784 -0.3131
H -2.9824 3.3764 2.5957
H 3.6105 -5.0940 -2.3661
N 4.8596 -3.5995 -2.5509
H -2.3751 2.1106 -2.0751
H -0.1305 2.3095 2.6244
H -3.2308 3.8187 0.0809
H -1.9488 -0.3342 -2.2682
C 1.3776 -4.1790 -1.5057
H -1.7821 4.1822 -0.8305
C -1.3453 -0.5087 -0.2272
H 5.9178 -2.0850 -2.6740
C -2.0299 1.5496 -1.2162
C -1.1371 0.1284 0.9906
N -0.7323 -0.6265 2.1195
O 5.0108 -2.2171 -2.3897
C -1.8327 2.2167 -0.0034
H -0.6450 -1.5963 1.8414
H -1.5536 1.4913 3.2319
H 3.1928 -1.3254 -1.6168
H 1.4593 -5.2398 -1.7036
O 0.6115 -0.2492 2.4899
H -0.4788 4.4364 1.2223
H -0.6768 -4.3068 -0.8716
C 2.4900 -3.3536 -1.7303
C 2.3578 -1.9858 -1.4640
H -1.9561 5.3696 1.4123
C -1.3942 1.5038 1.1148
C 1.1577 -1.4625 -0.9957
C -2.1438 3.6934 0.0755
C -1.8998 3.5204 2.5427
C -1.5653 4.3565 1.3164
C 0.0729 -2.3054 -0.7901

Harmonic vibrations (cm^-1): 10, 23, 32, 46, 84, 97, 111, 116, 138, 189, 203, 243, 256, 273, 309, 314, 328, 346, 357, 380, 418, 436, 438, 448, 489, 496, 518, 534, 575, 589, 603, 628, 646, 667, 692, 734, 756, 786, 817, 831, 832, 846, 852, 859, 872, 889, 918, 924, 932, 944, 955, 964, 969, 985, 996, 1032, 1074, 1083, 1101, 1110, 1134, 1160, 1170, 1193, 1198, 1214, 1235, 1245, 1254, 1279, 1288, 1306, 1321, 1327, 1338, 1364, 1366, 1370, 1374, 1383, 1392, 1397, 1453, 1464, 1483, 1487, 1492, 1498, 1508, 1532, 1543, 1623, 1635, 1649, 1658, 1693, 3018, 3025, 3027, 3031, 3068, 3071, 3086, 3088, 3161, 3175, 3179, 3204, 3207, 3208, 3266, 3522, 3820, 3841
Zero-point energy: 204.6 kcal/mol
Entropy at 298.15 K (vibrations below 60 cm^-1 counted as 60): 593.8 J/(mol K)
Rotational constants (GHz): 0.593, 0.129, 0.126

### O/N=C/c1ccc(Oc2cn[nH]n2)cc1, C9H8N4O2

23
C9H8N4O2
H 4.1157 0.2870 1.2266
H 0.6182 -0.9654 1.3363
N -3.0273 -0.6631 -3.1002
O -3.9482 -1.5576 -3.6584
N 2.4281 0.3821 3.8387
C -1.4245 -0.4752 -1.3408
C 3.3653 0.4220 1.9825
C -2.4401 -1.1998 -2.1011
C 0.5286 0.8274 0.1533
N 3.5609 0.0482 3.2462
C -0.0703 1.4803 -0.9230
O 1.4993 1.5495 0.8144
H -1.1024 -2.1159 -0.0013
C -0.8139 -1.1058 -0.2609
H -4.3200 -1.0503 -4.3830
C 2.0866 0.9829 1.8937
N 1.5018 0.9526 3.0851
C 0.1629 -0.4642 0.4959
C -1.0404 0.8332 -1.6628
H 2.2826 0.2283 4.8196
H -2.6912 -2.2156 -1.8038
H -1.5110 1.3314 -2.4978
H 0.2394 2.4878 -1.1594

Harmonic vibrations (cm^-1): 10, 32, 67, 73, 128, 134, 216, 292, 309, 384, 404, 421, 430, 440, 449, 523, 530, 611, 642, 701, 723, 730, 788, 826, 850, 851, 863, 889, 946, 971, 981, 989, 990, 1032, 1038, 1127, 1152, 1188, 1213, 1240, 1251, 1257, 1290, 1330, 1335, 1369, 1417, 1445, 1455, 1506, 1550, 1574, 1628, 1660, 1682, 3119, 3180, 3202, 3215, 3217, 3291, 3681, 3843
Zero-point energy: 106.8 kcal/mol
Entropy at 298.15 K (vibrations below 60 cm^-1 counted as 60): 470.6 J/(mol K)
Rotational constants (GHz): 2.476, 0.227, 0.216

### O/N=C\c1ccc(Oc2cn[nH]n2)cc1, C9H8N4O2

23
C9H8N4O2
O -2.4410 3.8968 1.1675
H -1.0158 3.0015 -0.1980
H 3.6393 -3.5046 0.4018
H 0.6232 1.8707 -1.6627
C 2.1472 -2.8026 -2.1564
C 1.9123 -1.7068 -1.3179
H -2.9191 1.0485 2.5451
C 0.3614 -0.0321 -0.7388
C -0.2925 -0.7766 0.2332
O 1.2465 -0.5788 -1.6448
C -1.4968 1.2269 0.9217
H -1.7271 -0.7144 1.8076
H 1.8177 -2.9889 -3.1610
C -2.4888 1.7648 1.8546
C -0.8223 1.9513 -0.0718
N 2.9139 -3.6667 -1.4924
N -2.9723 2.9377 2.0368
N 2.5244 -1.8934 -0.1554
C -1.2131 -0.1382 1.0494
H -0.0856 -1.8282 0.3563
C 0.0987 1.3219 -0.8944
H -2.9037 4.6904 1.4444
N 3.0936 -3.0793 -0.3248

Harmonic vibrations (cm^-1): 6, 24, 46, 81, 127, 175, 275, 276, 333, 348, 412, 418, 436, 485, 498, 514, 588, 631, 682, 716, 726, 732, 776, 826, 848, 851, 856, 873, 918, 945, 966, 982, 988, 1034, 1038, 1134, 1154, 1194, 1210, 1216, 1251, 1266, 1323, 1336, 1364, 1372, 1398, 1424, 1456, 1510, 1545, 1576, 1627, 1656, 1694, 3163, 3181, 3208, 3221, 3268, 3291, 3684, 3841
Zero-point energy: 107.2 kcal/mol
Entropy at 298.15 K (vibrations below 60 cm^-1 counted as 60): 464.8 J/(mol K)
Rotational constants (GHz): 2.448, 0.243, 0.230

### O/N=C/c1ccc(S)c(F)c1, C7H6FNOS

17
C7H6FNOS
H -0.8300 4.0693 -0.9429
H -1.9292 -0.3800 -0.2085
H -1.6206 -4.3993 0.6801
H 1.0797 -2.5518 0.6850
H 2.4412 1.9279 -0.0401
O -0.7364 -4.0293 0.7258
C 0.3417 2.1463 -0.3950
N -0.9507 -2.6847 0.4151
C 0.1902 -0.6095 0.1504
S 0.4723 3.8630 -0.7314
F -1.9881 2.1323 -0.7342
C 1.4124 0.0603 0.1909
C -0.8681 1.4539 -0.4299
H 2.3130 -0.4853 0.4368
C 0.1517 -2.0403 0.4424
C 1.4877 1.4198 -0.0776
C -0.9668 0.1075 -0.1669

Harmonic vibrations (cm^-1): 57, 118, 121, 152, 177, 235, 264, 306, 370, 372, 410, 456, 480, 539, 564, 621, 698, 717, 792, 830, 905, 936, 955, 969, 996, 1001, 1102, 1168, 1183, 1267, 1276, 1302, 1320, 1448, 1462, 1530, 1608, 1656, 1678, 2733, 3127, 3185, 3200, 3220, 3843
Zero-point energy: 73.4 kcal/mol
Entropy at 298.15 K (vibrations below 60 cm^-1 counted as 60): 421.9 J/(mol K)
Rotational constants (GHz): 2.695, 0.446, 0.383